**Electron affinities of radicals (computed, gas phase, 298.15 K, machine-learned potential, ±0.5 kcal/mol)**

radical: anion; electron affinity (kcal/mol)
C=CC([N]C=Cc1ccc(OC)cc1)B(O)O: C=CC([N-]C=Cc1ccc(OC)cc1)B(O)O; 39.9
[NH]CCC(=O)CC1CC1: [NH-]CCC(=O)CC1CC1; 29.3
NC[CH]C(=O)CC1CC1: NC[CH-]C(=O)CC1CC1; 44.3
NCCC(=O)[CH]C1CC1: NCCC(=O)[CH-]C1CC1; 40.0